**Bond dissociation enthalpies (calculated, isolated molecules, 298.15 K, ±0.02 eV)**

O=C(OCF)OCCCO

{"bond": "C-O", "radicals_formed": "O=[C]OCCCO + [O]CF", "bond_dissociation_enthalpy_ev": 4.238}
{"bond": "C-O", "radicals_formed": "[O]C(=O)OCCCO + [CH2]F", "bond_dissociation_enthalpy_ev": 4.127}
{"bond": "C-F", "radicals_formed": "[CH2]OC(=O)OCCCO + [F] (fluorine atom)", "bond_dissociation_enthalpy_ev": 5.007}
{"bond": "C-O", "radicals_formed": "O=[C]OCF + [O]CCCO", "bond_dissociation_enthalpy_ev": 4.543}
{"bond": "C-O", "radicals_formed": "[O]C(=O)OCF + [CH2]CCO", "bond_dissociation_enthalpy_ev": 4.094}
{"bond": "C-C", "radicals_formed": "[CH2]OC(=O)OCF + [CH2]CO", "bond_dissociation_enthalpy_ev": 4.052}
{"bond": "C-C", "radicals_formed": "[CH2]COC(=O)OCF + [CH2]O", "bond_dissociation_enthalpy_ev": 3.910}
{"bond": "C-O", "radicals_formed": "[CH2]CCOC(=O)OCF + [OH] (hydroxyl radical)", "bond_dissociation_enthalpy_ev": 4.199}
{"bond": "C-H", "radicals_formed": "O=C(O[CH]F)OCCCO + [H] (hydrogen atom)", "bond_dissociation_enthalpy_ev": 4.478}
{"bond": "C-H", "radicals_formed": "O=C(O[CH]CCO)OCF + [H] (hydrogen atom)", "bond_dissociation_enthalpy_ev": 4.398}
{"bond": "C-H", "radicals_formed": "O=C(OCF)OC[CH]CO + [H] (hydrogen atom)", "bond_dissociation_enthalpy_ev": 4.411}
{"bond": "C-H", "radicals_formed": "O=C(OCF)OCC[CH]O + [H] (hydrogen atom)", "bond_dissociation_enthalpy_ev": 4.243}
{"bond": "O-H", "radicals_formed": "[O]CCCOC(=O)OCF + [H] (hydrogen atom)", "bond_dissociation_enthalpy_ev": 4.647}

FC(F)(F)C1C=CC(C2CCC2)C=C1

{"bond": "C-F", "radicals_formed": "[F] (fluorine atom) + F[C](F)C1C=CC(C2CCC2)C=C1", "bond_dissociation_enthalpy_ev": 5.548}
{"bond": "C-C", "radicals_formed": "F[C](F)F + [CH]1C=CC(C2CCC2)C=C1", "bond_dissociation_enthalpy_ev": 3.294}
{"bond": "C-C", "radicals_formed": "FC(F)(F)C1C=C[CH]C=C1 + [CH]1CCC1", "bond_dissociation_enthalpy_ev": 2.917}
{"bond": "C-H", "radicals_formed": "FC(F)(F)[C]1C=CC(C2CCC2)C=C1 + [H] (hydrogen atom)", "bond_dissociation_enthalpy_ev": 3.332}
{"bond": "C-H", "radicals_formed": "FC(F)(F)C1[C]=CC(C2CCC2)C=C1 + [H] (hydrogen atom)", "bond_dissociation_enthalpy_ev": 4.815}
{"bond": "C-H", "radicals_formed": "FC(F)(F)C1C=[C]C(C2CCC2)C=C1 + [H] (hydrogen atom)", "bond_dissociation_enthalpy_ev": 4.784}
{"bond": "C-H", "radicals_formed": "FC(F)(F)C1C=C[C](C2CCC2)C=C1 + [H] (hydrogen atom)", "bond_dissociation_enthalpy_ev": 3.276}
{"bond": "C-H", "radicals_formed": "FC(F)(F)C1C=CC([C]2CCC2)C=C1 + [H] (hydrogen atom)", "bond_dissociation_enthalpy_ev": 4.288}
{"bond": "C-H", "radicals_formed": "FC(F)(F)C1C=CC(C2[CH]CC2)C=C1 + [H] (hydrogen atom)", "bond_dissociation_enthalpy_ev": 4.358}
{"bond": "C-H", "radicals_formed": "FC(F)(F)C1C=CC(C2C[CH]C2)C=C1 + [H] (hydrogen atom)", "bond_dissociation_enthalpy_ev": 4.344}

C#CC1CC1S(N)(=O)=O

{"bond": "C-C", "radicals_formed": "[C]#C + NS(=O)(=O)C1[CH]C1", "bond_dissociation_enthalpy_ev": 5.807}
{"bond": "C-S", "radicals_formed": "C#CC1[CH]C1 + N[S](=O)=O", "bond_dissociation_enthalpy_ev": 3.681}
{"bond": "N-S", "radicals_formed": "C#CC1CC1[S](=O)=O + [NH2] (amino radical)", "bond_dissociation_enthalpy_ev": 3.411}
{"bond": "C-H", "radicals_formed": "[C]#CC1CC1S(N)(=O)=O + [H] (hydrogen atom)", "bond_dissociation_enthalpy_ev": 5.749}
{"bond": "C-H", "radicals_formed": "C#C[C]1CC1S(N)(=O)=O + [H] (hydrogen atom)", "bond_dissociation_enthalpy_ev": 4.336}
{"bond": "C-H", "radicals_formed": "C#CC1[CH]C1S(N)(=O)=O + [H] (hydrogen atom)", "bond_dissociation_enthalpy_ev": 4.812}
{"bond": "C-H", "radicals_formed": "C#CC1C[C]1S(N)(=O)=O + [H] (hydrogen atom)", "bond_dissociation_enthalpy_ev": 4.758}
{"bond": "N-H", "radicals_formed": "C#CC1CC1S([NH])(=O)=O + [H] (hydrogen atom)", "bond_dissociation_enthalpy_ev": 4.610}

OCCCc1cccc([SiH3])c1

{"bond": "C-O", "radicals_formed": "[OH] (hydroxyl radical) + [CH2]CCc1cccc([SiH3])c1", "bond_dissociation_enthalpy_ev": 4.116}
{"bond": "C-C", "radicals_formed": "[CH2]O + [CH2]Cc1cccc([SiH3])c1", "bond_dissociation_enthalpy_ev": 3.799}
{"bond": "C-C", "radicals_formed": "[CH2]CO + [CH2]c1cccc([SiH3])c1", "bond_dissociation_enthalpy_ev": 3.397}
{"bond": "C-C", "radicals_formed": "[CH2]CCO + [SiH3]c1c[c]ccc1", "bond_dissociation_enthalpy_ev": 4.490}
{"bond": "C-Si", "radicals_formed": "OCCCc1c[c]ccc1 + [SiH3]", "bond_dissociation_enthalpy_ev": 4.238}
{"bond": "O-H", "radicals_formed": "[O]CCCc1cccc([SiH3])c1 + [H] (hydrogen atom)", "bond_dissociation_enthalpy_ev": 4.554}
{"bond": "C-H", "radicals_formed": "O[CH]CCc1cccc([SiH3])c1 + [H] (hydrogen atom)", "bond_dissociation_enthalpy_ev": 4.127}
{"bond": "C-H", "radicals_formed": "OC[CH]Cc1cccc([SiH3])c1 + [H] (hydrogen atom)", "bond_dissociation_enthalpy_ev": 4.341}
{"bond": "C-H", "radicals_formed": "OCC[CH]c1cccc([SiH3])c1 + [H] (hydrogen atom)", "bond_dissociation_enthalpy_ev": 3.858}
{"bond": "C-H", "radicals_formed": "OCCCc1[c]ccc([SiH3])c1 + [H] (hydrogen atom)", "bond_dissociation_enthalpy_ev": 4.866}
{"bond": "C-H", "radicals_formed": "OCCCc1c[c]cc([SiH3])c1 + [H] (hydrogen atom)", "bond_dissociation_enthalpy_ev": 4.864}
{"bond": "C-H", "radicals_formed": "OCCCc1cc[c]c([SiH3])c1 + [H] (hydrogen atom)", "bond_dissociation_enthalpy_ev": 4.837}
{"bond": "Si-H", "radicals_formed": "OCCCc1cccc([SiH2])c1 + [H] (hydrogen atom)", "bond_dissociation_enthalpy_ev": 3.907}
{"bond": "C-H", "radicals_formed": "OCCCc1[c]c([SiH3])ccc1 + [H] (hydrogen atom)", "bond_dissociation_enthalpy_ev": 4.812}

CNc1nc(Cl)cc(C(=O)O)c1Br

{"bond": "C-N", "radicals_formed": "[CH3] (methyl radical) + [NH]c1nc(Cl)cc(C(=O)O)c1Br", "bond_dissociation_enthalpy_ev": 3.531}
{"bond": "C-N", "radicals_formed": "C[NH] + O=C(O)c1cc(Cl)n[c]c1Br", "bond_dissociation_enthalpy_ev": 4.659}
{"bond": "C-Cl", "radicals_formed": "CNc1n[c]cc(C(=O)O)c1Br + [Cl] (chlorine atom)", "bond_dissociation_enthalpy_ev": 4.050}
{"bond": "C-C", "radicals_formed": "CNc1nc(Cl)c[c]c1Br + O=[C]O", "bond_dissociation_enthalpy_ev": 4.387}
{"bond": "C-O", "radicals_formed": "CNc1nc(Cl)cc([C]=O)c1Br + [OH] (hydroxyl radical)", "bond_dissociation_enthalpy_ev": 4.642}
{"bond": "C-Br", "radicals_formed": "CNc1[c]c(C(=O)O)cc(Cl)n1 + [Br] (bromine atom)", "bond_dissociation_enthalpy_ev": 3.479}
{"bond": "C-H", "radicals_formed": "[CH2]Nc1nc(Cl)cc(C(=O)O)c1Br + [H] (hydrogen atom)", "bond_dissociation_enthalpy_ev": 4.001}
{"bond": "N-H", "radicals_formed": "C[N]c1nc(Cl)cc(C(=O)O)c1Br + [H] (hydrogen atom)", "bond_dissociation_enthalpy_ev": 4.194}
{"bond": "C-H", "radicals_formed": "CNc1nc(Cl)[c]c(C(=O)O)c1Br + [H] (hydrogen atom)", "bond_dissociation_enthalpy_ev": 5.049}
{"bond": "O-H", "radicals_formed": "CNc1nc(Cl)cc(C([O])=O)c1Br + [H] (hydrogen atom)", "bond_dissociation_enthalpy_ev": 4.690}

CC(=O)Oc1cc(N(C)C)n[nH]1

{"bond": "C-C", "radicals_formed": "[CH3] (methyl radical) + CN(C)c1cc(O[C]=O)[nH]n1", "bond_dissociation_enthalpy_ev": 4.157}
{"bond": "C-O", "radicals_formed": "C[C]=O (acetyl radical) + CN(C)c1cc([O])[nH]n1", "bond_dissociation_enthalpy_ev": 2.720}
{"bond": "C-O", "radicals_formed": "CC([O])=O + CN(C)c1c[c][nH]n1", "bond_dissociation_enthalpy_ev": 4.565}
{"bond": "C-N", "radicals_formed": "CC(=O)Oc1c[c]n[nH]1 + C[N]C", "bond_dissociation_enthalpy_ev": 4.407}
{"bond": "C-N", "radicals_formed": "C[N]c1cc(OC(C)=O)[nH]n1 + [CH3] (methyl radical)", "bond_dissociation_enthalpy_ev": 3.102}
{"bond": "C-H", "radicals_formed": "[CH2]C(=O)Oc1cc(N(C)C)n[nH]1 + [H] (hydrogen atom)", "bond_dissociation_enthalpy_ev": 4.250}
{"bond": "C-H", "radicals_formed": "CC(=O)Oc1[c]c(N(C)C)n[nH]1 + [H] (hydrogen atom)", "bond_dissociation_enthalpy_ev": 5.239}
{"bond": "C-H", "radicals_formed": "[CH2]N(C)c1cc(OC(C)=O)[nH]n1 + [H] (hydrogen atom)", "bond_dissociation_enthalpy_ev": 3.958}
{"bond": "N-H", "radicals_formed": "CC(=O)OC1=CC(N(C)C)=N[N]1 + [H] (hydrogen atom)", "bond_dissociation_enthalpy_ev": 3.740}

CC(=O)Nc1nncs1

{"bond": "C-C", "radicals_formed": "[CH3] (methyl radical) + O=[C]Nc1nncs1", "bond_dissociation_enthalpy_ev": 3.968}
{"bond": "C-N", "radicals_formed": "C[C]=O (acetyl radical) + [NH]c1nncs1", "bond_dissociation_enthalpy_ev": 3.680}
{"bond": "C-N", "radicals_formed": "CC([NH])=O + [c]1nncs1", "bond_dissociation_enthalpy_ev": 4.969}
{"bond": "C-H", "radicals_formed": "[CH2]C(=O)Nc1nncs1 + [H] (hydrogen atom)", "bond_dissociation_enthalpy_ev": 4.251}
{"bond": "N-H", "radicals_formed": "CC(=O)[N]c1nncs1 + [H] (hydrogen atom)", "bond_dissociation_enthalpy_ev": 4.315}
{"bond": "C-H", "radicals_formed": "CC(=O)Nc1nn[c]s1 + [H] (hydrogen atom)", "bond_dissociation_enthalpy_ev": 4.910}

O=C(O)C=CC1CO1

{"bond": "C-O", "radicals_formed": "O=[C]C=CC1CO1 + [OH] (hydroxyl radical)", "bond_dissociation_enthalpy_ev": 4.742}
{"bond": "C-C", "radicals_formed": "O=[C]O + [CH]=CC1CO1", "bond_dissociation_enthalpy_ev": 4.581}
{"bond": "C-C", "radicals_formed": "[CH]=CC(=O)O + [CH]1CO1", "bond_dissociation_enthalpy_ev": 4.731}
{"bond": "O-H", "radicals_formed": "[O]C(=O)C=CC1CO1 + [H] (hydrogen atom)", "bond_dissociation_enthalpy_ev": 4.760}
{"bond": "C-H", "radicals_formed": "O=C(O)[C]=CC1CO1 + [H] (hydrogen atom)", "bond_dissociation_enthalpy_ev": 4.902}
{"bond": "C-H", "radicals_formed": "O=C(O)C=[C]C1CO1 + [H] (hydrogen atom)", "bond_dissociation_enthalpy_ev": 4.815}
{"bond": "C-H", "radicals_formed": "O=C(O)C=C[C]1CO1 + [H] (hydrogen atom)", "bond_dissociation_enthalpy_ev": 3.861}
{"bond": "C-H", "radicals_formed": "O=C(O)C=CC1[CH]O1 + [H] (hydrogen atom)", "bond_dissociation_enthalpy_ev": 4.495}